A molecule relaxed and distorted, calculated positions (Å). Atoms in the order of the SMILES, hydrogens last

## O=C[C@@H](/C=C\CCl)Cc1ccccc1

Relaxed:
27
positions
O 2.253 -3.249 0.959
C 1.117 -3.049 0.605
C 0.527 -1.676 0.360
C -0.660 -1.510 1.269
C -1.861 -1.048 0.911
C -2.214 -0.581 -0.460
Cl -2.916 -1.924 -1.433
C 1.570 -0.565 0.541
C 1.059 0.744 0.007
C 0.421 1.664 0.836
C -0.117 2.838 0.316
C -0.025 3.105 -1.045
C 0.616 2.196 -1.883
C 1.154 1.027 -1.357
H 0.418 -3.889 0.446
H 0.180 -1.687 -0.679
H -0.504 -1.785 2.307
H -2.645 -0.997 1.655
H -2.972 0.195 -0.430
H -1.356 -0.214 -1.012
H 2.481 -0.859 0.020
H 1.824 -0.479 1.597
H 0.342 1.460 1.895
H -0.606 3.543 0.973
H -0.441 4.016 -1.451
H 0.700 2.399 -2.940
H 1.655 0.325 -2.011

106.3 kJ/mol higher:
27
positions
O 2.253 -3.249 0.959
C 1.117 -3.049 0.605
C 0.527 -1.676 0.360
C -0.660 -1.510 1.269
C -1.861 -1.048 0.911
C -2.214 -0.581 -0.460
Cl -2.916 -1.924 -1.433
C 1.570 -0.565 0.541
C 0.982 0.854 0.106
C 0.421 1.664 0.836
C -0.117 2.838 0.316
C -0.025 3.105 -1.045
C 0.616 2.196 -1.883
C 1.154 1.027 -1.357
H 0.418 -3.889 0.446
H 0.180 -1.687 -0.679
H -0.504 -1.785 2.307
H -2.645 -0.997 1.655
H -2.972 0.195 -0.430
H -1.356 -0.214 -1.012
H 2.481 -0.859 0.020
H 1.824 -0.479 1.597
H 0.342 1.460 1.895
H -0.606 3.543 0.973
H -0.441 4.016 -1.451
H 0.700 2.399 -2.940
H 1.655 0.325 -2.011